Enthalpies of isomers of C10H13OP (computed, isolated molecules, 298.15 K, ±0.5 kcal/mol):

isomer,relative enthalpy (kcal/mol)
C=C/C=C(/C(=O)C#CC)P(C)C,85.0
CP(C)[C@@H]1O[C@H]1c1ccccc1,48.6
CC(=O)c1ccc(P(C)C)cc1,20.3
C=Cc1cccc(P(C)(C)=O)c1,0.0
CC(=O)CC[P@@H]c1ccccc1,28.3